Tautomers, computed (gas phase, 298.15 K, ±1.4 to 3 kJ/mol)

tautomer A: tautomer B | ΔH (A to B) (kJ/mol) | ΔG (A to B) (kJ/mol) | B at equilibrium (%)
O=C(O)CNC(O)=NCCl: O=C(O)CNC(=O)NCCl | -67 | -70 | >99
O=C(O)CN=C(O)NCCl: O=C(O)CNC(=O)NCCl | -60 | -65 | >99
OC(O)=CNC(O)=NCCl: O=C(O)CNC(=O)NCCl | -139 | -145 | >99
O=C(NC=C(O)O)NCCl: O=C(O)CNC(=O)NCCl | -87 | -91 | >99
C=C(O)ON=C[SiH3]: CC(=O)ON=C[SiH3] | -93 | -93 | >99
O=C(O)CN=C(O)CO[N+](=O)[O-]: O=C(O)CNC(=O)CO[N+](=O)[O-] | -55 | -59 | >99
O=[N+]([O-])OCC(O)=NC=C(O)O: O=C(O)CNC(=O)CO[N+](=O)[O-] | -138 | -142 | >99
O=C(CO[N+](=O)[O-])NC=C(O)O: O=C(O)CNC(=O)CO[N+](=O)[O-] | -83 | -86 | >99
O=[N+]([O-])OC=C(O)NC=C(O)O: O=C(O)CNC(=O)CO[N+](=O)[O-] | -182 | -181 | >99
COC(O)=C1CCCC(CO)C1: COC(=O)C1CCCC(CO)C1 | -117 | -114 | >99
CC(=O)CN=C(O)NCS(C)(=O)=O: CC(=O)CNC(=O)NCS(C)(=O)=O | -66 | -70 | >99
CC(=O)CNC(O)=NCS(C)(=O)=O: CC(=O)CNC(=O)NCS(C)(=O)=O | -52 | -52 | >99
C=C(O)CN=C(O)NCS(C)(=O)=O: CC(=O)CNC(=O)NCS(C)(=O)=O | -119 | -123 | >99
CC(O)=CNC(=O)NCS(C)(=O)=O: CC(=O)CNC(=O)NCS(C)(=O)=O | -34 | -38 | >99
O=C1C=NC(S)=NC1: Oc1cnc(S)nc1 | -82 | -80 | >99
O=C1C=NC(=S)NC1: Oc1cnc(S)nc1 | -72 | -68 | >99
Oc1cnc(=S)[nH]c1: Oc1cnc(S)nc1 | -42 | -41 | >99
C=CCc1cc(C(C)C)[nH]n1: C=CCc1cc(C(C)C)n[nH]1 | -2 | -1 | 64
COC(=O)C1C=CC=NC1=N: COC(=O)c1cccnc1N | -157 | -155 | >99
COC(=O)c1ccc[nH]c1=N: COC(=O)c1cccnc1N | -72 | -73 | >99
N#CC1CC(O)=N1: N#CC1CC(=O)N1 | -59 | -61 | >99
N#CC1C=C(O)N1: N#CC1CC(=O)N1 | -126 | -128 | >99
C=CCC=C(O)OO[N+](=O)[O-]: C=CCCC(=O)OO[N+](=O)[O-] | -96 | -95 | >99
OC1=CC(=NC(O)=CCc2ccccc2)C=CC1: O=C(CCc1ccccc1)Nc1cccc(O)c1 | -170 | -171 | >99
O=C1C=C(NC(O)=CCc2ccccc2)C=CC1: O=C(CCc1ccccc1)Nc1cccc(O)c1 | -164 | -159 | >99
OC(=CCc1ccccc1)Nc1cccc(O)c1: O=C(CCc1ccccc1)Nc1cccc(O)c1 | -105 | -104 | >99
OC(CCc1ccccc1)=Nc1cccc(O)c1: O=C(CCc1ccccc1)Nc1cccc(O)c1 | -50 | -49 | >99
Cc1ncn[nH]c1=N: Cc1ncnnc1N | -31 | -31 | >99
C=C1N=CNNC1=N: Cc1ncnnc1N | -110 | -111 | >99
C=C1NC=NNC1=N: Cc1ncnnc1N | -63 | -60 | >99
C=C1NC=NN=C1N: Cc1ncnnc1N | -59 | -60 | >99